Distorted molecules, calculated positions (Å), relaxed positions (Å), forces (eV/Å, ±0.009) and work on the way back, half of force times distance (eV). Atoms in the order of the SMILES, hydrogens last

# Cc1ccc([C@H]2[C@H]3CCC[C@H]32)cc1

atom x y z x0 y0 z0 Fx Fy Fz work
C1 -1.457 -3.643 1.680 -1.464 -3.606 1.684 -0.867 1.029 -0.221 0.022
C2 -0.901 -2.283 1.400 -0.841 -2.268 1.402 3.733 -0.068 -0.813 0.111
C3 -1.567 -1.096 1.514 -1.586 -1.094 1.500 -2.144 0.861 0.527 0.018
C4 -1.023 0.160 1.232 -1.018 0.142 1.211 1.995 -1.278 -0.624 0.023
C5 0.336 0.239 0.807 0.315 0.240 0.813 -2.147 0.529 0.641 0.025
C6 0.909 1.567 0.535 0.936 1.566 0.542 1.967 0.250 0.379 0.028
C7 1.719 1.872 -0.743 1.685 1.907 -0.724 0.646 1.593 1.053 0.027
C8 1.499 1.082 -1.968 1.487 1.043 -1.952 -0.203 -2.673 0.104 0.054
C9 -0.025 0.900 -2.147 -0.036 0.904 -2.124 -0.401 0.346 0.962 0.014
C10 -0.631 2.170 -1.415 -0.643 2.146 -1.451 0.516 -1.234 -1.453 0.038
C11 0.433 2.572 -0.449 0.369 2.587 -0.413 -1.339 0.919 0.905 0.066
C12 1.074 -0.922 0.729 1.065 -0.932 0.727 -0.708 -0.925 0.148 0.008
C13 0.500 -2.167 0.999 0.495 -2.166 1.016 -2.757 1.936 0.576 0.013
H14 -0.701 -4.300 2.056 -0.725 -4.310 2.066 0.286 -0.402 0.182 -0.001
H15 -2.264 -3.521 2.401 -2.264 -3.519 2.416 -0.015 -0.352 0.086 0.000
H16 -1.887 -4.035 0.761 -1.891 -4.036 0.776 0.004 -0.285 0.023 0.000
H17 -2.621 -1.132 1.850 -2.622 -1.147 1.810 0.607 0.048 -0.213 0.004
H18 -1.590 1.052 1.293 -1.611 1.042 1.296 -0.529 0.569 0.169 0.003
H19 1.391 2.035 1.427 1.378 2.016 1.424 -0.467 -0.426 -0.736 0.008
H20 2.656 2.470 -0.646 2.618 2.441 -0.619 -0.810 -0.813 -0.010 0.027
H21 1.938 1.573 -2.796 1.921 1.563 -2.808 0.395 0.597 -0.920 -0.001
H22 1.970 0.068 -1.901 1.976 0.071 -1.880 -0.187 0.702 -0.165 -0.001
H23 -0.374 -0.014 -1.634 -0.387 0.001 -1.630 0.273 0.422 -0.183 0.001
H24 -0.342 0.807 -3.183 -0.319 0.834 -3.173 0.102 0.188 -0.037 0.004
H25 -0.747 2.937 -2.169 -0.761 2.953 -2.176 -0.115 0.410 -0.112 0.004
H26 -1.609 1.946 -1.012 -1.628 1.938 -1.031 -0.164 0.034 0.333 -0.002
H27 0.357 3.583 -0.058 0.349 3.616 -0.083 0.332 -0.037 -0.247 0.001
H28 2.090 -0.846 0.433 2.105 -0.873 0.431 0.823 -0.089 -0.207 0.008
H29 1.076 -3.015 0.916 1.098 -3.063 0.944 1.174 -1.849 -0.147 0.055

Sum of the work: 0.556 eV. Energy above the relaxed shape: 0.558 eV

# OC[C@H](Cc1ccco1)C(F)F

atom x y z x0 y0 z0 Fx Fy Fz work
O1 0.622 1.618 -1.720 0.575 1.608 -1.708 0.301 -0.830 1.965 0.009
C2 1.053 0.252 -1.325 1.039 0.309 -1.355 -0.618 1.890 -0.976 0.073
C3 1.229 0.242 0.182 1.260 0.296 0.146 2.595 -0.718 -0.634 0.032
C4 -0.037 0.553 0.904 -0.032 0.591 0.918 0.067 1.695 1.659 0.044
C5 -1.086 -0.412 0.673 -1.096 -0.402 0.633 -2.922 -0.592 -1.977 0.051
C6 -2.334 -0.335 0.020 -2.311 -0.325 0.035 1.147 1.888 0.429 0.026
C7 -2.833 -1.682 0.029 -2.853 -1.652 0.040 -2.500 1.191 -0.958 0.038
C8 -1.939 -2.413 0.670 -1.922 -2.432 0.637 0.663 -3.981 0.272 0.039
O9 -0.855 -1.720 0.968 -0.841 -1.691 1.005 1.408 1.009 1.244 0.048
C10 2.360 1.198 0.556 2.328 1.293 0.526 -4.256 5.391 -0.966 0.339
F11 2.587 1.264 1.848 2.578 1.223 1.863 0.286 -0.903 2.456 0.036
F12 3.462 1.015 -0.046 3.497 0.990 -0.104 3.722 -2.046 -1.991 0.148
H13 0.415 1.648 -2.635 0.456 1.641 -2.657 -0.167 -0.290 -1.046 0.009
H14 1.919 0.080 -1.924 1.975 0.079 -1.866 1.038 -0.441 0.234 0.036
H15 0.319 -0.452 -1.659 0.298 -0.451 -1.613 -0.660 -0.474 0.150 0.010
H16 1.709 -0.731 0.500 1.634 -0.691 0.429 -1.078 0.458 -0.389 0.063
H17 -0.436 1.586 0.687 -0.407 1.576 0.640 0.554 -1.107 -0.120 0.016
H18 0.218 0.577 1.978 0.185 0.603 1.986 -0.207 -0.035 -0.242 0.002
H19 -2.796 0.664 -0.365 -2.761 0.569 -0.360 0.867 -2.303 0.743 0.126
H20 -3.801 -2.025 -0.352 -3.802 -1.977 -0.346 0.628 0.198 0.256 0.005
H21 -1.859 -3.525 0.904 -1.874 -3.479 0.870 -0.314 1.893 -0.426 0.053
H22 2.132 2.317 0.278 2.073 2.323 0.282 -0.555 -1.892 0.316 0.011

Sum of the work: 1.215 eV. Energy above the relaxed shape: 1.236 eV